# Electron affinities of radicals, calculated (gas phase, 298.15 K, from a machine-learned potential, ±2 kJ/mol)

radical: anion; electron affinity (kJ/mol)
C[CH]S(=O)(=O)NCS: C[CH-]S(=O)(=O)NCS; 197
C[CH]S(=O)(=O)NCSC: C[CH-]S(=O)(=O)NCSC; 201
C[CH]S(=O)(=O)NCO: C[CH-]S(=O)(=O)NCO; 211
[CH2]C(=O)NCNS(=O)(=O)CC: [CH2-]C(=O)NCNS(=O)(=O)CC; 216
C[CH]S(=O)(=O)NCNC(C)=O: C[CH-]S(=O)(=O)NCNC(C)=O; 216
C[CH]S(=O)(=O)NC[N+](=O)[O-]: C[CH-]S(=O)(=O)NC[N+](=O)[O-]; 225
CCS(=O)(=O)N[CH]S(C)(=O)=O: CCS(=O)(=O)N[CH-]S(C)(=O)=O; 235
C[CH]S(=O)(=O)NCS(C)(=O)=O: C[CH-]S(=O)(=O)NCS(C)(=O)=O; 236
CN(C)CNS(=O)(=O)[CH]Br: CN(C)CNS(=O)(=O)[CH-]Br; 240
CCS(=O)(=O)NC[S]: CCS(=O)(=O)NC[S-]; 284
[CH2]S(=O)(=O)CNS(=O)(=O)CC: [CH2-]S(=O)(=O)CNS(=O)(=O)CC; 285
CN(C)CNS(=O)(=O)[CH]C(F)(F)F: CN(C)CNS(=O)(=O)[CH-]C(F)(F)F; 286
CCS(=O)(=O)NC[O]: CCS(=O)(=O)NC[O-]; 289
CCS(=O)(=O)[N]CS: CCS(=O)(=O)[N-]CS; 307
CCS(=O)(=O)[N]CSC: CCS(=O)(=O)[N-]CSC; 312
CCS(=O)(=O)[N]CO: CCS(=O)(=O)[N-]CO; 320
CCS(=O)(=O)[N]CNC(C)=O: CCS(=O)(=O)[N-]CNC(C)=O; 331
CN(C)C[N]S(=O)(=O)CBr: CN(C)C[N-]S(=O)(=O)CBr; 331
CN(C)C[N]S(=O)(=O)CC(F)(F)F: CN(C)C[N-]S(=O)(=O)CC(F)(F)F; 343
CCS(=O)(=O)NC[N]C(C)=O: CCS(=O)(=O)NC[N-]C(C)=O; 346
CCS(=O)(=O)[N]CS(C)(=O)=O: CCS(=O)(=O)[N-]CS(C)(=O)=O; 362
CCS(=O)(=O)[N]C[N+](=O)[O-]: CCS(=O)(=O)[N-]C[N+](=O)[O-]; 376